**Calculated bond lengths and angles (isolated molecules, atoms numbered as in the SMILES, hydrogens last)**

CC(C)c1cccnc1OC(F)(F)F

bond,length (Å)
C1-C2,1.531
C2-C3,1.523
C2-C4,1.510
C4:C5,1.386
C5:C6,1.395
C6:C7,1.380
C7:N8,1.341
N8:C9,1.308
C9-O10,1.384
O10-C11,1.358
C11-F12,1.324
C11-F13,1.326
C11-F14,1.325
C9:C4,1.403
C1-H15,1.088
C1-H16,1.090
C1-H17,1.091
C2-H18,1.091
C3-H19,1.089
C3-H20,1.089
C3-H21,1.091
C5-H22,1.080
C6-H23,1.079
C7-H24,1.081

angle,value (degrees)
C1-C2-C3,110.4
C1-C2-C4,110.2
C3-C2-C4,112.9
C2-C4-C5,124.2
C2-C4-C9,121.1
C5-C4-C9,114.8
C4-C5-C6,120.4
C5-C6-C7,118.5
C6-C7-N8,122.7
C7-N8-C9,117.0
N8-C9-O10,118.9
N8-C9-C4,126.6
O10-C9-C4,114.5
C9-O10-C11,120.3

CC(C)c1cccnc1P(C)C

bond,length (Å)
C1-C2,1.528
C2-C3,1.527
C2-C4,1.512
C4:C5,1.393
C5:C6,1.386
C6:C7,1.387
C7:N8,1.333
N8:C9,1.342
C9-P10,1.846
P10-C11,1.844
P10-C12,1.827
C9:C4,1.407
C1-H13,1.091
C1-H14,1.090
C1-H15,1.090
C2-H16,1.091
C3-H17,1.090
C3-H18,1.089
C3-H19,1.091
C5-H20,1.082
C6-H21,1.080
C7-H22,1.083
C11-H23,1.090
C11-H24,1.090
C11-H25,1.089
C12-H26,1.090
C12-H27,1.087
C12-H28,1.088

angle,value (degrees)
C1-C2-C3,110.9
C1-C2-C4,111.0
C3-C2-C4,111.3
C2-C4-C5,120.0
C2-C4-C9,122.6
C5-C4-C9,117.4
C4-C5-C6,120.1
C5-C6-C7,118.1
C6-C7-N8,123.2
C7-N8-C9,118.6
N8-C9-P10,116.7
N8-C9-C4,122.6
P10-C9-C4,120.6
C9-P10-C11,99.2

CC(C)c1cccnc1S

bond,length (Å)
C1-C2,1.531
C2-C3,1.524
C2-C4,1.510
C4:C5,1.389
C5:C6,1.390
C6:C7,1.384
C7:N8,1.336
N8:C9,1.331
C9-S10,1.769
C9:C4,1.406
C1-H11,1.090
C1-H12,1.089
C1-H13,1.091
C2-H14,1.094
C3-H15,1.091
C3-H16,1.089
C3-H17,1.089
C5-H18,1.081
C6-H19,1.080
C7-H20,1.082
S10-H21,1.337

angle,value (degrees)
C1-C2-C3,110.4
C1-C2-C4,110.2
C3-C2-C4,113.2
C2-C4-C5,122.8
C2-C4-C9,121.0
C5-C4-C9,116.1
C4-C5-C6,120.3
C5-C6-C7,118.2
C6-C7-N8,123.2
C7-N8-C9,117.7
N8-C9-S10,116.3
N8-C9-C4,124.5
S10-C9-C4,119.2

CC(C)c1ncccc1Br

bond,length (Å)
C1-C2,1.530
C2-C3,1.523
C2-C4,1.509
C4:N5,1.338
N5:C6,1.333
C6:C7,1.387
C7:C8,1.387
C8:C9,1.386
C9-Br10,1.893
C9:C4,1.400
C1-H11,1.090
C1-H12,1.090
C1-H13,1.090
C2-H14,1.090
C3-H15,1.089
C3-H16,1.090
C3-H17,1.087
C6-H18,1.082
C7-H19,1.080
C8-H20,1.080

angle,value (degrees)
C1-C2-C3,111.0
C1-C2-C4,108.9
C3-C2-C4,111.9
C2-C4-N5,116.8
C2-C4-C9,123.1
N5-C4-C9,120.0
C4-N5-C6,119.5
N5-C6-C7,123.5
C6-C7-C8,118.0
C7-C8-C9,118.3
C8-C9-Br10,117.9
C8-C9-C4,120.7
Br10-C9-C4,121.4

CC(C)c1ncccc1OC(F)(F)F

bond,length (Å)
C1-C2,1.528
C2-C3,1.527
C2-C4,1.508
C4:N5,1.339
N5:C6,1.332
C6:C7,1.389
C7:C8,1.386
C8:C9,1.384
C9-O10,1.400
O10-C11,1.348
C11-F12,1.333
C11-F13,1.319
C11-F14,1.335
C9:C4,1.394
C1-H15,1.089
C1-H16,1.090
C1-H17,1.090
C2-H18,1.089
C3-H19,1.089
C3-H20,1.089
C3-H21,1.089
C6-H22,1.082
C7-H23,1.080
C8-H24,1.080

angle,value (degrees)
C1-C2-C3,110.9
C1-C2-C4,109.8
C3-C2-C4,110.1
C2-C4-N5,116.7
C2-C4-C9,123.2
N5-C4-C9,120.1
C4-N5-C6,119.1
N5-C6-C7,123.7
C6-C7-C8,118.1
C7-C8-C9,117.8
C8-C9-O10,119.2
C8-C9-C4,121.2
O10-C9-C4,119.5
C9-O10-C11,116.0

CC(C)c1ncccc1S(C)(=O)=O

bond,length (Å)
C1-C2,1.528
C2-C3,1.526
C2-C4,1.511
C4:N5,1.339
N5:C6,1.332
C6:C7,1.389
C7:C8,1.384
C8:C9,1.392
C9-S10,1.774
S10-C11,1.767
S10=O12,1.434
S10=O13,1.433
C9:C4,1.404
C1-H14,1.089
C1-H15,1.089
C1-H16,1.090
C2-H17,1.087
C3-H18,1.088
C3-H19,1.091
C3-H20,1.090
C6-H21,1.083
C7-H22,1.079
C8-H23,1.080
C11-H24,1.088
C11-H25,1.086
C11-H26,1.086

angle,value (degrees)
C1-C2-C3,111.2
C1-C2-C4,109.1
C3-C2-C4,110.6
C2-C4-N5,114.8
C2-C4-C9,124.8
N5-C4-C9,120.4
C4-N5-C6,119.2
N5-C6-C7,123.8
C6-C7-C8,117.8
C7-C8-C9,118.7
C8-C9-S10,116.3
C8-C9-C4,120.1
S10-C9-C4,123.6
C9-S10-C11,103.8